Computed isomers (isolated molecules, 298.15 K)

C6H8N4O2S3 (±0.011 eV):

isomer: enthalpy above the lowest of these (eV)
- O=C(Oc1nnsn1)[C@H]1C[C@@H](S)NCS1: 0.069
- O=C(Oc1nnsn1)[C@H]1C[C@H](S)NCS1: 0.000

C9H11NO2 (±0.02 eV):

- O=N[C@H](CC1CC1)c1ccco1: 0.076
- O=N[C@H](Cc1ccco1)C1CC1: 0.000

C13H17F3N2O2S (±0.04 eV):

- CC(C)C[C@](C)(S)c1ncc(OC(F)(F)F)cc1C(N)=O: 0.000
- CCc1ncc(C(C)=O)nc1SC[C@H](C)COC(F)(F)F: 0.303
- C#C[C@H]1N[C@@](O)(S)C[C@H](C=C)C[C@H]1NC(=C)OC(F)(F)F: 3.439